Computed tautomeric equilibria (isolated molecules, 298.15 K, ±0.02 eV)

tautomer A	tautomer B	ΔH (A to B) (eV)	ΔG (A to B) (eV)	B at equilibrium (%)
COCCC(=O)N=CCC#N	COCC=C(O)N=CCC#N	0.478	0.456	<1